Computed deprotonation enthalpies of CSC(O)C(=O)OCC(=O)O (isolated molecules, 298.15 K, from a machine-learned potential, ±2 kJ/mol)

ion formed	atom	deprotonation enthalpy (kJ/mol)
CSC(O)C(=O)OCC(=O)[O-]	O	1376.0
CS[C-](O)C(=O)OCC(=O)O	C	1428.4
CSC(O)C(=O)O[CH-]C(=O)O	C	1488.8